## Conformers of CC(=O)[C@H](Nc1ccc(Cl)cc1)C(=O)O (calculated, gas phase, atoms numbered as in the SMILES, hydrogens last, from a machine-learned potential, ±0.4 kJ/mol)

conformer	shape	relative energy (kJ/mol)
1	C1-C2-C4-N5 176°; C2-C4-N5-C6 144°; C4-N5-C6-C7 -152°; C2-C4-C13-O14 -74°; C4-C13-O15-H25 4°; hydrogen bond N5-H···O3 2.05 Å	0.0
2	C1-C2-C4-N5 -162°; C2-C4-N5-C6 -173°; C4-N5-C6-C7 -19°; C2-C4-C13-O14 -91°; C4-C13-O15-H25 -180°	8.4
3	C1-C2-C4-N5 44°; C2-C4-N5-C6 82°; C4-N5-C6-C7 163°; C2-C4-C13-O14 129°; C4-C13-O15-H25 -179°	9.3
4	C1-C2-C4-N5 172°; C2-C4-N5-C6 157°; C4-N5-C6-C7 -165°; C2-C4-C13-O14 -94°; C4-C13-O15-H25 -180°	10.7